Computed bond dissociation enthalpies (gas phase, 298.15 K, ±0.02 eV):

OC(O)(CCl)C(F)F

bond: radicals formed; bond dissociation enthalpy (eV)
C-Cl: [CH2]C(O)(O)C(F)F + chlorine atom, [Cl]; 3.680
C-C: O[C](O)C(F)F + [CH2]Cl; 3.754
C-C: O[C](O)CCl + F[CH]F; 3.840
C-O: hydroxyl radical, [OH] + O[C](CCl)C(F)F; 4.210
C-H: OC(O)([CH]Cl)C(F)F + hydrogen atom, [H]; 4.313
C-H: OC(O)(CCl)[C](F)F + hydrogen atom, [H]; 4.477
O-H: [O]C(O)(CCl)C(F)F + hydrogen atom, [H]; 4.823
C-F: OC(O)([CH]F)CCl + fluorine atom, [F]; 5.231

OC(O)(CCl)Cc1ccc(F)cc1

C-C: O[C](O)CCl + [CH2]c1ccc(F)cc1; 3.298
C-Cl: [CH2]C(O)(O)Cc1ccc(F)cc1 + chlorine atom, [Cl]; 3.708
C-C: O[C](O)Cc1ccc(F)cc1 + [CH2]Cl; 3.837
C-H: OC(O)([CH]c1ccc(F)cc1)CCl + hydrogen atom, [H]; 3.948
C-O: hydroxyl radical, [OH] + O[C](CCl)Cc1ccc(F)cc1; 4.246
C-H: OC(O)([CH]Cl)Cc1ccc(F)cc1 + hydrogen atom, [H]; 4.344
C-C: [CH2]C(O)(O)CCl + Fc1cc[c]cc1; 4.590
O-H: [O]C(O)(CCl)Cc1ccc(F)cc1 + hydrogen atom, [H]; 4.701
C-H: OC(O)(CCl)Cc1[c]cc(F)cc1 + hydrogen atom, [H]; 4.930
C-H: OC(O)(CCl)Cc1c[c]c(F)cc1 + hydrogen atom, [H]; 4.994
C-F: OC(O)(CCl)Cc1cc[c]cc1 + fluorine atom, [F]; 5.490

OC(O)(CF)CC1CC1

C-C: O[C](O)CF + [CH2]C1CC1; 3.742
C-C: O[C](O)CC1CC1 + [CH2]F; 3.955
C-H: OC(O)([CH]C1CC1)CF + hydrogen atom, [H]; 4.258
C-O: hydroxyl radical, [OH] + O[C](CF)CC1CC1; 4.323
C-C: [CH2]C(O)(O)CF + [CH]1CC1; 4.361
C-H: OC(O)([CH]F)CC1CC1 + hydrogen atom, [H]; 4.411
C-H: OC(O)(CF)C[C]1CC1 + hydrogen atom, [H]; 4.642
O-H: [O]C(O)(CF)CC1CC1 + hydrogen atom, [H]; 4.651
C-H: OC(O)(CF)CC1[CH]C1 + hydrogen atom, [H]; 4.725
C-F: [CH2]C(O)(O)CC1CC1 + fluorine atom, [F]; 4.899

OC(O)(CF)CS

C-S: [CH2]C(O)(O)CF + sulfanyl radical, [SH]; 3.371
C-C: O[C](O)CF + [CH2]S; 3.640
S-H: OC(O)(CF)C[S] + hydrogen atom, [H]; 3.819
C-C: O[C](O)CS + [CH2]F; 3.865
C-H: OC(O)([CH]S)CF + hydrogen atom, [H]; 4.125
C-O: hydroxyl radical, [OH] + O[C](CF)CS; 4.278
C-H: OC(O)([CH]F)CS + hydrogen atom, [H]; 4.394
O-H: [O]C(O)(CF)CS + hydrogen atom, [H]; 4.718
C-F: [CH2]C(O)(O)CS + fluorine atom, [F]; 4.866

OC(O)(F)CC1CO1

C-C: O[C](O)F + [CH2]C1CO1; 4.115
C-H: OC(O)(F)[CH]C1CO1 + hydrogen atom, [H]; 4.316
C-C: [CH2]C(O)(O)F + [CH]1CO1; 4.391
C-H: OC(O)(F)C[C]1CO1 + hydrogen atom, [H]; 4.456
C-H: OC(O)(F)CC1[CH]O1 + hydrogen atom, [H]; 4.538
C-O: hydroxyl radical, [OH] + O[C](F)CC1CO1; 4.675
O-H: [O]C(O)(F)CC1CO1 + hydrogen atom, [H]; 4.960
C-F: O[C](O)CC1CO1 + fluorine atom, [F]; 5.291

OC(O)(O)Cc1ccncc1

C-C: O[C](O)O + [CH2]c1ccncc1; 3.459
C-H: OC(O)(O)[CH]c1ccncc1 + hydrogen atom, [H]; 4.025
C-O: hydroxyl radical, [OH] + O[C](O)Cc1ccncc1; 4.537
C-C: [CH2]C(O)(O)O + [c]1ccncc1; 4.577
C-H: OC(O)(O)Cc1c[c]ncc1 + hydrogen atom, [H]; 4.664
O-H: [O]C(O)(O)Cc1ccncc1 + hydrogen atom, [H]; 4.837
C-H: OC(O)(O)Cc1[c]cncc1 + hydrogen atom, [H]; 4.932